Computed enthalpies of homolysis (isolated molecules, 298.15 K, ±0.6 kcal/mol)

**COCOC(=O)C=CCC(=O)O**

| bond | radicals formed | enthalpy of homolysis (kcal/mol) |
| --- | --- | --- |
| C-O | methyl radical ([CH3]) + [O]COC(=O)C=CCC(=O)O | 82.8 |
| C-O | methoxy radical (C[O]) + [CH2]OC(=O)C=CCC(=O)O | 89.1 |
| C-O | [CH2]OC + [O]C(=O)C=CCC(=O)O | 89.8 |
| C-O | COC[O] + O=[C]C=CCC(=O)O | 96.0 |
| C-C | COCO[C]=O + [CH]=CCC(=O)O | 104.2 |
| C-C | [CH]=CC(=O)OCOC + [CH2]C(=O)O | 97.8 |
| C-C | [CH2]C=CC(=O)OCOC + O=[C]O | 74.8 |
| C-O | COCOC(=O)C=CC[C]=O + hydroxyl radical ([OH]) | 109.4 |
| C-H | [CH2]OCOC(=O)C=CCC(=O)O + hydrogen atom ([H]) | 97.5 |
| C-H | CO[CH]OC(=O)C=CCC(=O)O + hydrogen atom ([H]) | 98.0 |
| C-H | COCOC(=O)[C]=CCC(=O)O + hydrogen atom ([H]) | 112.1 |
| C-H | COCOC(=O)C=[C]CC(=O)O + hydrogen atom ([H]) | 108.3 |
| C-H | COCOC(=O)C=C[CH]C(=O)O + hydrogen atom ([H]) | 81.9 |
| O-H | COCOC(=O)C=CCC([O])=O + hydrogen atom ([H]) | 110.4 |

**COc1ccc(C=CC(=O)OCC(C)=O)cc1**

| bond | radicals formed | enthalpy of homolysis (kcal/mol) |
| --- | --- | --- |
| C-O | methyl radical ([CH3]) + CC(=O)COC(=O)C=Cc1ccc([O])cc1 | 62.7 |
| C-O | methoxy radical (C[O]) + CC(=O)COC(=O)C=Cc1cc[c]cc1 | 102.7 |
| C-C | COc1cc[c]cc1 + [CH]=CC(=O)OCC(C)=O | 120.8 |
| C-C | [CH]=Cc1ccc(OC)cc1 + CC(=O)CO[C]=O | 108.6 |
| C-O | COc1ccc(C=C[C]=O)cc1 + CC(=O)C[O] | 98.2 |
| C-O | COc1ccc(C=CC([O])=O)cc1 + [CH2]C(C)=O | 81.7 |
| C-C | [CH2]OC(=O)C=Cc1ccc(OC)cc1 + acetyl radical (C[C]=O) | 80.9 |
| C-C | COc1ccc(C=CC(=O)OC[C]=O)cc1 + methyl radical ([CH3]) | 85.2 |
| C-H | [CH2]Oc1ccc(C=CC(=O)OCC(C)=O)cc1 + hydrogen atom ([H]) | 98.0 |
| C-H | COc1[c]cc(C=CC(=O)OCC(C)=O)cc1 + hydrogen atom ([H]) | 112.7 |
| C-H | COc1c[c]c(C=CC(=O)OCC(C)=O)cc1 + hydrogen atom ([H]) | 112.2 |
| C-H | COc1ccc([C]=CC(=O)OCC(C)=O)cc1 + hydrogen atom ([H]) | 105.7 |
| C-H | COc1ccc(C=[C]C(=O)OCC(C)=O)cc1 + hydrogen atom ([H]) | 112.7 |
| C-H | COc1ccc(C=CC(=O)O[CH]C(C)=O)cc1 + hydrogen atom ([H]) | 89.7 |
| C-H | [CH2]C(=O)COC(=O)C=Cc1ccc(OC)cc1 + hydrogen atom ([H]) | 96.4 |